**Geometry, computed (gas phase, Å, at the energy minimum)**

37
C13H15Cl2N3O3S
H 0.2455 4.2194 -0.4401
H 2.2011 -1.1156 -1.8899
C -1.4686 -0.4083 -1.6142
C -3.5583 -1.0419 -2.4755
H -0.2126 1.1233 1.2813
H 3.3766 0.6794 0.3108
Cl 2.8376 1.3911 3.3186
H -1.9412 -1.8776 0.8370
C -1.0553 -0.4276 -2.9464
H 3.8296 -0.2484 -1.8676
N -1.8390 -0.7314 -3.9668
C 0.8694 1.0927 1.3826
C 2.6419 0.0468 -0.1723
C 1.4086 -0.1960 0.6640
N -3.1201 -1.0344 -3.7198
H -0.0338 -0.1608 -3.1842
C -2.7773 -0.7466 -1.3434
C 0.3116 3.1367 -0.4208
N 0.9885 -0.5775 2.9509
H -2.1293 -0.1851 1.3746
Cl 0.7923 2.6386 -2.0722
C -2.6501 -1.0719 1.0204
O -0.5807 0.0460 -0.6488
O -3.4087 -0.7915 -0.1576
C 1.7536 -1.1412 1.8398
H 0.4931 1.3735 3.5364
H -3.3758 -1.3854 1.7628
O 0.3047 -2.0140 -0.4796
H 2.8295 -1.1076 2.0260
C 2.8954 -0.4674 -1.3726
C 0.3420 -0.8508 -0.1967
H 1.4563 -2.1634 1.6264
S 1.4664 2.7223 0.8797
H 1.2343 -0.9549 3.8550
H -0.6651 2.7052 -0.2276
C 1.1372 0.8228 2.8613
H -4.5991 -1.2987 -2.3315
SMILES: C=C[C@@]1(C(=O)Oc2cnncc2OC)CN[C@@H](Cl)[C@H]1SCCl

37
C13H15Cl2N3O3S
O 1.7732 -0.6648 -1.3895
H -1.6935 -3.1854 -0.9131
H -0.1419 -4.6469 0.2266
N 4.0776 1.6328 2.1460
O 1.0318 1.8568 0.1312
O 1.0482 -0.7642 0.7466
H 3.1657 -1.4866 2.1854
H -3.5634 0.9946 1.0663
C 0.9016 -0.9028 -0.6073
H -3.5583 -0.0334 -1.1558
N -2.2254 -0.9995 -2.4393
Cl -1.7519 1.5533 2.4421
C 3.1008 2.1551 1.4023
C 0.1188 -3.6145 0.0466
S -2.3528 -1.0891 1.1551
H -0.5026 -2.0665 -3.0239
H 0.9067 3.8097 0.8213
C -0.4968 -1.3634 -0.9460
C -0.7797 -1.1861 -2.4499
N 4.0903 0.3365 2.4191
H 0.0746 3.4111 -0.7010
H 1.8472 3.5841 -0.6813
C 2.0832 0.0469 1.1567
C -1.5374 -0.3889 -0.2972
C 3.1162 -0.4365 1.9331
H -2.6444 -0.8020 -3.3355
H 1.0829 -3.2789 0.4019
C 0.9745 3.2584 -0.1162
Cl -2.1912 1.7032 -1.9795
C -3.0052 0.4373 1.8132
H -0.2411 -0.3179 -2.8365
H -1.0325 0.5137 0.0398
H -3.6530 0.1762 2.6435
H 3.1711 3.2202 1.2391
C 2.0527 1.4028 0.8711
C -0.7339 -2.8070 -0.5788
C -2.5122 -0.0583 -1.4364
SMILES: C=C[C@@]1(C(=O)Oc2cnncc2OC)CN[C@H](Cl)[C@H]1SCCl

33
C11H13N5O3S
N -0.5498 0.8088 0.0656
C 0.3948 -2.8125 -0.2059
H -0.7648 4.8613 2.4925
H -1.1816 5.3322 0.8422
O 0.5285 -0.7962 -2.9779
C 1.1888 2.6711 2.6360
H -2.3622 -0.2150 -1.3914
C 0.2720 1.1275 1.0937
C -0.7748 -0.3259 -2.8308
C 0.3130 2.4616 1.5767
C 0.3174 -1.3938 0.2861
H -0.2012 -5.3567 -0.2366
H 0.6847 -5.6165 1.2949
N 1.9522 1.7041 3.1890
S -1.8998 -0.8682 -4.1690
O 0.4793 -3.6797 0.7858
H 1.3101 3.6456 3.0850
H -0.7128 0.7595 -2.8602
H -1.1815 -0.3194 -5.1539
C 1.0964 0.1842 1.7216
C -1.4288 -0.7619 -1.5153
N 1.0928 -1.1056 1.2999
O 0.3913 -3.1194 -1.3792
N -0.4583 3.4064 1.0102
H -1.6496 -1.8268 -1.5585
C -0.5331 -0.4343 -0.3575
N 1.9266 0.4721 2.7607
H -1.0431 3.1036 0.2515
C 0.6410 -5.0468 0.3754
H 1.5606 -5.1546 -0.1924
H 0.5457 -1.7267 -2.7115
H 0.5144 5.2409 1.3277
C -0.4679 4.7808 1.4457
SMILES: CNc1cnnc2nc(C(=O)OC)c(C[C@@H](O)S)nc12